Bond dissociation enthalpy by substituent, calculated (gas phase, 298.15 K, from a machine-learned potential, ±0.5 kcal/mol)

substituent: molecule | product | bond dissociation enthalpy (kcal/mol)
isopropyl: CC(C)c1ccc(S)[nH]1 | CC(C)c1[c]cc(S)[nH]1 + [H] | 119.1
benzyl: Sc1ccc(Cc2ccccc2)[nH]1 | Sc1c[c]c(Cc2ccccc2)[nH]1 + [H] | 119.1
methyl: Cc1ccc(S)[nH]1 | Cc1[c]cc(S)[nH]1 + [H] | 119.2
hydroxymethyl: OCc1ccc(S)[nH]1 | OCc1[c]cc(S)[nH]1 + [H] | 119.2
dimethylamino: CN(C)c1ccc(S)[nH]1 | CN(C)c1[c]cc(S)[nH]1 + [H] | 119.3
amino: Nc1ccc(S)[nH]1 | Nc1[c]cc(S)[nH]1 + [H] | 119.4
methoxycarbonyl: COC(=O)c1ccc(S)[nH]1 | COC(=O)c1[c]cc(S)[nH]1 + [H] | 120.0
carboxy: O=C(O)c1ccc(S)[nH]1 | O=C(O)c1[c]cc(S)[nH]1 + [H] | 120.1
methylsulfonyl: CS(=O)(=O)c1ccc(S)[nH]1 | CS(=O)(=O)c1[c]cc(S)[nH]1 + [H] | 120.4
chloro: Sc1ccc(Cl)[nH]1 | Sc1c[c]c(Cl)[nH]1 + [H] | 120.6
acetoxy: CC(=O)Oc1ccc(S)[nH]1 | CC(=O)Oc1[c]cc(S)[nH]1 + [H] | 120.7
fluoro: Fc1ccc(S)[nH]1 | Fc1[c]cc(S)[nH]1 + [H] | 121.1

hydroxymethyl: NC(=O)c1ccc2nc(CO)[nH]c2c1 | NC(=O)c1[c]c2[nH]c(CO)nc2cc1 + [H] | 112.5
isopropyl: CC(C)c1nc2ccc(C(N)=O)cc2[nH]1 | CC(C)c1nc2ccc(C(N)=O)[c]c2[nH]1 + [H] | 112.5
ethyl: CCc1nc2ccc(C(N)=O)cc2[nH]1 | CCc1nc2ccc(C(N)=O)[c]c2[nH]1 + [H] | 112.5
cyclopropyl: NC(=O)c1ccc2nc(C3CC3)[nH]c2c1 | NC(=O)c1[c]c2[nH]c(C3CC3)nc2cc1 + [H] | 112.6
phenyl: NC(=O)c1ccc2nc(-c3ccccc3)[nH]c2c1 | NC(=O)c1[c]c2[nH]c(-c3ccccc3)nc2cc1 + [H] | 112.6
H: NC(=O)c1ccc2nc[nH]c2c1 | NC(=O)c1[c]c2[nH]cnc2cc1 + [H] | 112.7
carbamoyl: NC(=O)c1ccc2nc(C(N)=O)[nH]c2c1 | NC(=O)c1[c]c2[nH]c(C(N)=O)nc2cc1 + [H] | 112.7
vinyl: C=Cc1nc2ccc(C(N)=O)cc2[nH]1 | C=Cc1nc2ccc(C(N)=O)[c]c2[nH]1 + [H] | 112.7
methoxycarbonyl: COC(=O)c1nc2ccc(C(N)=O)cc2[nH]1 | COC(=O)c1nc2ccc(C(N)=O)[c]c2[nH]1 + [H] | 112.7
ethynyl: C#Cc1nc2ccc(C(N)=O)cc2[nH]1 | C#Cc1nc2ccc(C(N)=O)[c]c2[nH]1 + [H] | 112.8
mercapto: NC(=O)c1ccc2nc(S)[nH]c2c1 | NC(=O)c1[c]c2[nH]c(S)nc2cc1 + [H] | 112.8
fluoro: NC(=O)c1ccc2nc(F)[nH]c2c1 | NC(=O)c1[c]c2[nH]c(F)nc2cc1 + [H] | 113.2